Computed tautomers (isolated molecules, 298.15 K, ±2 kJ/mol)

tautomer A	tautomer B	ΔH (A to B) (kJ/mol)	ΔG (A to B) (kJ/mol)
C=C(O)OCNC(=O)CC(N)=O	CC(=O)OCNC(=O)CC(N)=O	-108	-113
C=C(O)OCN=C(O)C=C(N)O	CC(=O)OCNC(=O)CC(N)=O	-216	-221
CC(=O)OCNC(=O)C=C(N)O	CC(=O)OCNC(=O)CC(N)=O	-41	-43
C=C(O)OCNC(O)=CC(N)=O	CC(=O)OCNC(=O)CC(N)=O	-149	-152
C=C(O)CC=CC(C)C	CC(=O)CC=CC(C)C	-47	-50
CC(O)=CC=CC(C)C	CC(=O)CC=CC(C)C	-24	-25
C=C(O)C=CCC(C)C	CC(=O)CC=CC(C)C	-34	-38
CC(=O)C=CCC(C)C	CC(=O)CC=CC(C)C	10	8
C=C(O)NC1CCC(C)CC1S	CC(=O)NC1CCC(C)CC1S	-109	-112
CC(O)=NC1CCC(C)CC1S	CC(=O)NC1CCC(C)CC1S	-49	-50
OC=C1C=CC=C1	O=CC1C=CC=C1	1	-1
O=CC1=CC=CC1	O=CC1C=CC=C1	26	25